# Reaction energies (calculated, isolated molecules, 298.15 K, ±0.03 eV)

reaction: type | heat of reaction (eV) | Gibbs energy of reaction (eV)
CCC(C)N + NCNC=O ⇌ CCC(N)C(=O)NCN + methane (C): reverse of the exchange of groups with methane | -0.443 | -0.340
CC(Cl)C(N)C(=O)NCN + hydrogen chloride (Cl) ⇌ CCC(N)C(=O)NCN + chlorine (ClCl): reverse of the chlorination of a saturated carbon | 1.418 | 1.376
NCNC(=O)C(N)CCCl + hydrogen chloride (Cl) ⇌ CCC(N)C(=O)NCN + chlorine (ClCl): reverse of the chlorination of a saturated carbon | 1.253 | 1.206
propane (CCC) + NCNC(=O)CN ⇌ CCC(N)C(=O)NCN + methane (C): reverse of the exchange of groups with methane | -0.237 | -0.147
CCC(N)C(=O)O + NCN ⇌ CCC(N)C(=O)NCN + water (O): reverse of the hydrolysis of the C(=O)-N bond | -0.363 | -0.299